# Heats of reaction, calculated (isolated molecules, 298.15 K, from a machine-learned potential, ±3 kJ/mol)

reaction: ΔH (kJ/mol), ΔG (kJ/mol)
- NCc1ccc2ccoc2c1 + ClCl ⇌ NCc1cc2occc2cc1Cl + Cl: -124.5, -120.3
- NCc1ccc2ccoc2c1 + ClCl ⇌ NC(Cl)c1ccc2ccoc2c1 + Cl: -143.3, -138.4
- COc1cc(-c2ccccc2)n[nH]1 + O[N+](=O)[O-] ⇌ COc1cc(-c2ccc([N+](=O)[O-])cc2)n[nH]1 + O: -131.7, -125.8
- COc1cc(-c2ccccc2)n[nH]1 + O[N+](=O)[O-] ⇌ COc1cc(-c2ccccc2[N+](=O)[O-])n[nH]1 + O: -109.4, -103.0
- Sc1ccc(Cl)o1 + O[N+](=O)[O-] ⇌ O=[N+]([O-])c1cc(S)oc1Cl + O: -92.3, -89.8
- Sc1ccc(Cl)o1 + ClCl ⇌ Sc1cc(Cl)c(Cl)o1 + Cl: -105.5, -104.0